Bond dissociation enthalpy by substituent, computed (isolated molecules, 298.15 K, machine-learned potential, ±2 kJ/mol)

substituent: molecule; product; bond dissociation enthalpy (kJ/mol)
dimethylamino: Cc1ccc(N(C)C)[nH]1; CC1=CC=C(N(C)C)[N]1 + [H]; 312
methoxy: COc1ccc(C)[nH]1; COC1=CC=C(C)[N]1 + [H]; 327
hydroxymethyl: Cc1ccc(CO)[nH]1; CC1=CC=C(CO)[N]1 + [H]; 369
aminomethyl: Cc1ccc(CN)[nH]1; CC1=CC=C(CN)[N]1 + [H]; 376
trifluoromethyl: Cc1ccc(C(F)(F)F)[nH]1; CC1=CC=C(C(F)(F)F)[N]1 + [H]; 391

4-nitrophenyl: Cc1cccc(-c2ccc([N+](=O)[O-])cc2)c1; Cc1cc[c]c(-c2ccc([N+](=O)[O-])cc2)c1 + [H]; 472
methoxymethyl: COCc1cccc(C)c1; COCc1[c]ccc(C)c1 + [H]; 473
2-oxopropyl: CC(=O)Cc1cccc(C)c1; CC(=O)Cc1[c]ccc(C)c1 + [H]; 473
acetamido: CC(=O)Nc1cccc(C)c1; CC(=O)Nc1[c]ccc(C)c1 + [H]; 474
cyano: Cc1cccc(C#N)c1; Cc1cc[c]c(C#N)c1 + [H]; 480

ethynyl: C#Cc1cccc(S(=O)(=O)NCC=O)c1; C#Cc1c[c]ccc1 + O=CCN[S](=O)=O; 357
hydroxy: O=CCNS(=O)(=O)c1cccc(O)c1; O=CCN[S](=O)=O + Oc1c[c]ccc1; 357
methoxycarbonyl: COC(=O)c1cccc(S(=O)(=O)NCC=O)c1; COC(=O)c1c[c]ccc1 + O=CCN[S](=O)=O; 357
amino: Nc1cccc(S(=O)(=O)NCC=O)c1; Nc1c[c]ccc1 + O=CCN[S](=O)=O; 361
aminomethyl: NCc1cccc(S(=O)(=O)NCC=O)c1; NCc1c[c]ccc1 + O=CCN[S](=O)=O; 361